Geometry, calculated (gas phase, Å, at the energy minimum)

CS(=O)(=O)/C=C/[C@H]1CO1, C5H8O3S:

Rotational constants (GHz): 3.375, 0.696, 0.689

17
CS(=O)(=O)/C=C/[C@H]1CO1
H -2.89 -0.45 -2.54
H -0.77 0.11 1.62
C 1.29 0.89 1.55
O -0.94 -2.20 -1.53
H 1.11 1.71 2.23
H -2.35 1.00 -1.64
C 0.02 -0.16 -0.29
H -1.28 0.24 -2.86
C 0.08 0.26 0.97
H 3.22 0.39 2.50
O 2.39 1.07 0.66
H 2.53 -0.92 1.39
S -1.39 -1.01 -0.87
C -2.04 0.07 -2.10
O -2.35 -1.09 0.20
H 0.84 -0.05 -0.99
C 2.53 0.12 1.71

CS(=O)(=O)/C=C/CC#N, C5H7NO2S:

Rotational constants (GHz): 2.961, 0.720, 0.666

16
CS(=O)(=O)/C=C/CC#N
H 3.30 -0.60 -1.26
H 1.86 -1.64 -1.44
C -0.21 0.10 -0.33
O 1.90 1.59 -0.09
N -3.30 -1.52 0.12
C -0.68 0.67 0.77
S 1.35 0.61 -0.97
H 2.42 -1.14 0.20
C -2.02 0.39 1.38
O 1.17 0.90 -2.36
H -2.63 1.29 1.38
C -2.75 -0.67 0.69
C 2.32 -0.86 -0.85
H -0.75 -0.64 -0.91
H -0.07 1.42 1.27
H -1.89 0.10 2.42

CS(=O)(=O)/C=C\CC#N, C5H7NO2S:

Rotational constants (GHz): 2.501, 1.057, 0.920

16
CS(=O)(=O)/C=C\CC#N
C 0.84 -1.69 0.64
H 1.49 -1.56 -0.23
H -2.18 -0.47 -0.69
N 1.52 0.10 2.43
O 1.17 0.30 -1.45
S -0.19 0.73 -1.31
H 0.28 1.79 0.74
H 0.30 2.89 -0.67
C -1.12 -0.53 -0.49
C -0.23 2.08 -0.18
H 0.99 -2.68 1.05
H -1.31 -2.20 0.70
C 1.25 -0.71 1.65
H -1.26 2.36 0.01
O -0.95 1.10 -2.47
C -0.61 -1.49 0.27

CS(=O)(=O)/C=C\F, C3H5FO2S:

Rotational constants (GHz): 3.946, 1.713, 1.607

12
CS(=O)(=O)/C=C\F
H -0.39 0.39 2.11
C 1.45 0.03 1.20
H 2.09 0.36 2.00
H -0.69 1.48 -1.21
C -0.48 0.44 -1.45
O -2.24 -0.24 0.34
O -0.55 -1.91 -0.36
F 2.14 -0.39 0.13
H 0.56 0.28 -1.69
H -1.12 0.10 -2.26
C 0.13 0.03 1.24
S -0.91 -0.56 -0.06

CS(=O)(=O)/C=C\O, C3H6O3S:

Rotational constants (GHz): 4.140, 1.687, 1.627

13
CS(=O)(=O)/C=C\O
C 0.58 -0.73 0.60
H 0.63 -0.94 2.69
H -1.90 0.09 -0.78
O 0.33 0.99 2.25
H -1.11 -1.18 -1.77
O 0.34 1.65 -0.31
O 1.45 -0.05 -1.75
H -1.23 0.50 -2.38
C 0.52 -0.26 1.86
H 0.78 -1.78 0.41
C -1.12 -0.13 -1.50
H 0.29 1.55 1.45
S 0.44 0.29 -0.79

CS(=O)(=O)/C=C\OO, C3H6O4S:

Rotational constants (GHz): 3.204, 1.358, 1.208

14
CS(=O)(=O)/C=C\OO
H 1.98 -0.12 -0.94
O -1.44 0.33 -1.06
O 0.02 -1.43 -2.00
C -0.70 -1.63 0.48
H -0.90 -1.00 1.35
H 2.20 1.96 0.17
H -1.59 -2.20 0.20
H 0.14 -2.29 0.64
C 1.24 1.46 0.17
C 1.10 0.30 -0.48
S -0.34 -0.59 -0.90
O 0.38 2.23 0.84
H -1.27 1.42 0.33
O -0.83 1.54 1.20